# Computed bond dissociation enthalpies (gas phase, 298.15 K, ±2 kJ/mol)

## CC(C)c1cscc1C1CC1

bond	radicals formed	bond dissociation enthalpy (kJ/mol)
C-C	methyl radical ([CH3]) + C[CH]c1cscc1C1CC1	319
C-C	isopropyl radical (C[CH]C) + [c]1cscc1C1CC1	431
C-C	CC(C)c1[c]csc1 + [CH]1CC1	478
C-H	[CH2]C(C)c1cscc1C1CC1 + hydrogen atom ([H])	426
C-H	C[C](C)c1cscc1C1CC1 + hydrogen atom ([H])	373
C-H	CC(C)c1[c]scc1C1CC1 + hydrogen atom ([H])	489
C-H	CC(C)c1cs[c]c1C1CC1 + hydrogen atom ([H])	491
C-H	CC(C)c1cscc1[C]1CC1 + hydrogen atom ([H])	407
C-H	CC(C)c1cscc1C1[CH]C1 + hydrogen atom ([H])	455

## O=C=C(Cc1ccc(Cl)cc1)c1ccc(Cl)cc1

bond	radicals formed	bond dissociation enthalpy (kJ/mol)
C-C	O=C=[C]c1ccc(Cl)cc1 + [CH2]c1ccc(Cl)cc1	302
C-C	[CH2]C(=C=O)c1ccc(Cl)cc1 + Clc1cc[c]cc1	392
C-Cl	O=C=C(Cc1cc[c]cc1)c1ccc(Cl)cc1 + chlorine atom ([Cl])	406
C-C	O=C=[C]Cc1ccc(Cl)cc1 + Clc1cc[c]cc1	446
C-Cl	O=C=C(Cc1ccc(Cl)cc1)c1cc[c]cc1 + chlorine atom ([Cl])	407
C-H	O=C=C([CH]c1ccc(Cl)cc1)c1ccc(Cl)cc1 + hydrogen atom ([H])	343
C-H	O=C=C(Cc1[c]cc(Cl)cc1)c1ccc(Cl)cc1 + hydrogen atom ([H])	472
C-H	O=C=C(Cc1c[c]c(Cl)cc1)c1ccc(Cl)cc1 + hydrogen atom ([H])	479
C-H	O=C=C(Cc1ccc(Cl)cc1)c1[c]cc(Cl)cc1 + hydrogen atom ([H])	472
C-H	O=C=C(Cc1ccc(Cl)cc1)c1c[c]c(Cl)cc1 + hydrogen atom ([H])	479